Geometry, computed (gas phase, Å, at the energy minimum)

20
C10H7FN2
C -0.81 -2.83 1.29
N 0.94 -0.73 1.68
H 2.35 2.81 -1.31
H -1.82 2.41 -2.21
H 2.21 0.82 0.16
F 0.19 -3.76 3.19
C 0.12 -2.75 2.32
C -0.93 2.06 -1.71
N 0.96 -1.77 2.52
C -0.83 -1.76 0.43
C 1.41 2.28 -1.19
C 0.07 -0.71 0.67
H -1.95 0.43 -0.75
C 0.13 0.48 -0.21
H -1.50 -1.73 -0.42
C 1.34 1.17 -0.37
H 0.33 3.60 -2.50
C -1.00 0.94 -0.89
C 0.27 2.73 -1.86
H -1.46 -3.69 1.18

Structure: Fc1ccc(-c2ccccc2)nn1

25
C7H11BrClN3O2
C -0.76 -0.27 -2.39
H -1.70 1.21 -1.28
H -2.54 -1.34 3.99
Br 1.25 -2.24 0.42
C 1.35 0.68 0.86
H 1.97 0.18 -1.14
C 0.19 -0.27 0.94
H 0.61 -0.94 3.01
H 0.55 1.93 -2.24
N -0.82 -1.60 -2.17
H 1.07 1.59 1.40
C 1.63 1.05 -0.59
N -0.85 -0.01 0.13
C 0.38 1.65 -1.21
H -0.45 -1.99 -1.31
H -0.73 -2.18 -2.99
C -0.18 -0.72 2.31
Cl 2.96 2.24 -0.64
N -1.41 -0.85 2.59
H 2.23 0.25 1.33
O -0.78 0.24 -3.49
O -1.58 -1.29 3.90
H 0.11 2.54 -0.65
C -0.78 0.65 -1.16
H -1.72 -0.47 0.37

Structure: NC(=O)[C@@H]1C[C@@H](Cl)C[C@@](Br)(/C=N/O)N1

25
C7H11BrClN3O2
H -1.92 -1.23 0.57
N 0.73 -0.51 0.56
H -0.08 -1.10 -2.66
H -0.30 1.36 0.71
O -1.37 1.05 3.00
N 1.82 1.64 -0.74
C -0.44 0.30 0.94
C 1.51 0.66 -1.49
C -1.69 -0.21 0.24
H -0.31 -0.98 4.04
C -0.27 -1.09 -1.59
O 2.33 2.70 -1.49
C -0.68 0.22 2.45
C 0.96 -0.58 -0.86
Cl -2.91 -0.82 -2.11
H 1.64 0.70 -2.57
H -2.53 0.43 0.51
Br 2.40 -1.92 -1.14
H 2.52 3.37 -0.82
N -0.10 -0.83 3.07
H 0.38 -1.53 2.53
H -0.48 -2.11 -1.27
C -1.46 -0.21 -1.25
H -1.31 0.81 -1.62
H 1.56 -0.11 0.99

Structure: NC(=O)[C@@H]1C[C@H](Cl)C[C@@](Br)(/C=N/O)N1